**Calculated bonds broken and formed (isolated molecules, 298.15 K, bond dissociation enthalpies in kcal/mol, ±0.7 kcal/mol)**

O=C(C[N+](=O)[O-])Nc1cccc(C(=O)O)c1 + ClCl → O=C(C[N+](=O)[O-])Nc1cccc(Cl)c1 + O=C(O)Cl; broken C-C in O=C(C[N+](=O)[O-])Nc1cccc(C(=O)O)c1 106.7, Cl-Cl in ClCl 57.8; formed C-Cl in O=C(C[N+](=O)[O-])Nc1cccc(Cl)c1 96.6, C-Cl in O=C(O)Cl 84.1; ΔH 164.5 - 180.7 = -16.2 kcal/mol